## Bonds broken and formed, calculated (gas phase, 298.15 K, bond dissociation enthalpies in kcal/mol, ±0.6 kcal/mol)

OC(=CCl)COc1ccccc1 + chloromethane (CCl) → methane (C) + OC(=CCl)C(Cl)Oc1ccccc1; broken H-C in OC(=CCl)COc1ccccc1 85.5, C-Cl in chloromethane (CCl) 83.6; formed H-C in methane (C) 104.7, C-Cl in OC(=CCl)C(Cl)Oc1ccccc1 69.6; ΔH 169.1 - 174.3 = -5.2 kcal/mol

OC(=COC(F)(F)F)CC1CCC1 + hydrogen sulfide (S) → mercaptocyclobutane (SC1CCC1) + CC(O)=COC(F)(F)F; broken C-C in OC(=COC(F)(F)F)CC1CCC1 78.8, S-H in hydrogen sulfide (S) 90.9; formed C-S in mercaptocyclobutane (SC1CCC1) 76.6, C-H in CC(O)=COC(F)(F)F 90.1; ΔH 169.7 - 166.7 = 3.0 kcal/mol